# Computed conformers (isolated molecules, atoms numbered as in the SMILES, hydrogens last, ±0.4 kJ/mol)

## OC[C@H]1N[C@@H]1c1ccc(C(F)(F)F)cc1

conformer: shape | energy above the lowest (kJ/mol)
1: H16-O1-C2-C3 169°; O1-C2-C3-N4 -40°; N4-C5-C6-C7 -15°; C8-C9-C10-F11 176° | 0.00
2: H16-O1-C2-C3 -85°; O1-C2-C3-N4 -39°; N4-C5-C6-C7 -15°; C8-C9-C10-F11 1° | 2.25
3: H16-O1-C2-C3 44°; O1-C2-C3-N4 -34°; N4-C5-C6-C7 -122°; C8-C9-C10-F11 -89°; hydrogen bond O1-H···N4 2.19 Å | 3.05
4: H16-O1-C2-C3 -57°; O1-C2-C3-N4 70°; N4-C5-C6-C7 56°; C8-C9-C10-F11 -31° | 6.87
5: H16-O1-C2-C3 64°; O1-C2-C3-N4 -157°; N4-C5-C6-C7 -118°; C8-C9-C10-F11 -149° | 12.36

## CS(=O)(=O)[C@H]1N[C@H](C=O)C[C@H]1C#N

1: C1-S2-C5-N6 163°; N6-C7-C8-O9 -136° | 0.00
2: C1-S2-C5-N6 -47°; N6-C7-C8-O9 -4° | 5.29
3: C1-S2-C5-N6 55°; N6-C7-C8-O9 -6°; hydrogen bond N6-H···O9 2.15 Å | 5.69
4: C1-S2-C5-N6 164°; N6-C7-C8-O9 10° | 6.40
5: C1-S2-C5-N6 76°; N6-C7-C8-O9 -124° | 14.71